# Calculated geometry (gas phase, Å, at the energy minimum)

36
C13H17N3O3
H 1.0979 2.6337 -2.8832
H 1.1419 -1.8831 -0.9826
H -3.5727 -0.0019 0.7774
C -0.2578 2.1492 -1.2175
H -0.6625 0.1002 -0.9792
C -2.8258 -2.4567 0.8880
C 0.8167 1.6998 1.2054
H 1.1836 3.3848 -0.1170
H 2.9360 1.9197 1.4604
C -0.3285 -2.7142 -0.1684
H -0.8727 3.0231 -1.4062
O -2.7444 2.1337 0.1624
H 3.6124 -0.0284 0.3208
C -2.1904 1.1017 -0.1709
N -2.7236 -0.1299 0.2540
C -2.1448 -1.3877 0.3005
O 0.9089 -2.7786 -0.6903
C 1.8309 1.5602 -1.1351
C 0.8963 2.3339 -0.1733
H 0.0794 0.8950 1.2097
N -1.1049 1.0143 -0.9723
H 2.8494 1.9310 -1.2799
C 0.8208 1.7836 -2.2640
H -3.8155 -2.3236 1.2985
C -0.9106 -3.8439 0.3922
N -0.9268 -1.5338 -0.2211
H -2.6865 -4.5338 1.3680
H 2.2040 -0.9511 0.8665
C 2.1948 1.1195 1.5092
O 1.8624 0.1898 -0.7570
C 2.5338 0.0190 0.4975
H -0.3842 -4.7841 0.4077
H 2.2441 0.7002 2.5138
H 0.5144 2.4223 1.9611
H 0.6095 0.9227 -2.8960
C -2.1857 -3.6867 0.9209
SMILES: O=C(Nc1cccc(O)n1)N[C@@H]1C[C@@H]2OCCC[C@@H]21